Conformers, computed (gas phase, atoms numbered as in the SMILES, hydrogens last, machine-learned potential, ±0.1 kcal/mol)

CN(c1cn[nH]n1)c1nnc2c(n1)CCCCCC2

| conformer | shape | energy above the lowest (kcal/mol) |
| --- | --- | --- |
| 1 | C1-N2-C3-C4 -177°; C1-N2-C8-N9 180° | 0.00 |
| 2 | C1-N2-C3-C4 177°; C1-N2-C8-N9 180° | 0.01 |
| 3 | C1-N2-C3-C4 175°; C1-N2-C8-N9 1° | 0.16 |
| 4 | C1-N2-C3-C4 -173°; C1-N2-C8-N9 -180° | 1.54 |
| 5 | C1-N2-C3-C4 -171°; C1-N2-C8-N9 0° | 1.65 |

CN(c1cnc(CNc2ccccc2)nn1)c1c[nH]nc1C(=O)O

| conformer | shape | energy above the lowest (kcal/mol) |
| --- | --- | --- |
| 1 | C1-N2-C3-C4 12°; N5-C6-C7-N8 -169°; C6-C7-N8-C9 -164°; C7-N8-C9-C10 -19°; C1-N2-C17-C18 132°; hydrogen bond O24-H···N20 2.06 Å | 0.00 |
| 2 | C1-N2-C3-C4 169°; N5-C6-C7-N8 28°; C6-C7-N8-C9 -169°; C7-N8-C9-C10 -19°; C1-N2-C17-C18 97°; hydrogen bond O24-H···N20 2.13 Å | 0.58 |
| 3 | C1-N2-C3-C4 173°; N5-C6-C7-N8 52°; C6-C7-N8-C9 60°; C7-N8-C9-C10 -162°; C1-N2-C17-C18 95° | 1.07 |
| 4 | C1-N2-C3-C4 -169°; N5-C6-C7-N8 30°; C6-C7-N8-C9 -169°; C7-N8-C9-C10 164°; C1-N2-C17-C18 -117°; hydrogen bond O24-H···N20 2.11 Å | 1.47 |
| 5 | C1-N2-C3-C4 11°; N5-C6-C7-N8 52°; C6-C7-N8-C9 60°; C7-N8-C9-C10 20°; C1-N2-C17-C18 128° | 1.52 |

CN(c1cnc(NN)nc1)[C@@H]1CCSCCN1

| conformer | shape | energy above the lowest (kcal/mol) |
| --- | --- | --- |
| 1 | C1-N2-C3-C4 132°; N5-C6-N7-N8 -165°; C6-N7-N8-H23 32°; C1-N2-C11-C12 -164° | 0.00 |
| 2 | C1-N2-C3-C4 -49°; N5-C6-N7-N8 165°; C6-N7-N8-H23 81°; C1-N2-C11-C12 -164° | 0.03 |
| 3 | C1-N2-C3-C4 -49°; N5-C6-N7-N8 -166°; C6-N7-N8-H23 -80°; C1-N2-C11-C12 -164° | 0.15 |
| 4 | C1-N2-C3-C4 -47°; N5-C6-N7-N8 -16°; C6-N7-N8-H23 82°; C1-N2-C11-C12 -165° | 0.17 |
| 5 | C1-N2-C3-C4 103°; N5-C6-N7-N8 17°; C6-N7-N8-H23 -83°; C1-N2-C11-C12 78° | 1.86 |

CN(c1cnc2ccc(B(O)O)cc2c1)c1cc(CN)co1

| conformer | shape | energy above the lowest (kcal/mol) |
| --- | --- | --- |
| 1 | C1-N2-C3-C4 168°; C8-C9-B10-O11 -2°; C9-B10-O11-H29 -1°; C9-B10-O12-H30 179°; C1-N2-C16-C17 122° | 0.00 |
| 2 | C1-N2-C3-C4 29°; C8-C9-B10-O11 2°; C9-B10-O11-H29 1°; C9-B10-O12-H30 -180°; C1-N2-C16-C17 6° | 2.68 |
| 3 | C1-N2-C3-C4 168°; C8-C9-B10-O11 -179°; C9-B10-O11-H29 -180°; C9-B10-O12-H30 180°; C1-N2-C16-C17 124° | 3.22 |
| 4 | C1-N2-C3-C4 9°; C8-C9-B10-O11 -179°; C9-B10-O11-H29 180°; C9-B10-O12-H30 -180°; C1-N2-C16-C17 -132° | 3.64 |
| 5 | C1-N2-C3-C4 -114°; C8-C9-B10-O11 0°; C9-B10-O11-H29 180°; C9-B10-O12-H30 180°; C1-N2-C16-C17 6° | 3.74 |

CN(c1cnc2ccccc2n1)[C@@H]1NC[C@@H]2CCCCCN[C@@H]2O1

| conformer | shape | energy above the lowest (kcal/mol) |
| --- | --- | --- |
| 1 | C1-N2-C3-C4 -172°; C1-N2-C13-N14 96°; N2 on C13 equatorial; C17 on C16 axial; N22 on C23 equatorial | 0.00 |
| 2 | C1-N2-C3-C4 -168°; C1-N2-C13-N14 85°; N2 on C13 equatorial; C17 on C16 axial; N22 on C23 equatorial | 0.11 |
| 3 | C1-N2-C3-C4 8°; C1-N2-C13-N14 66°; N2 on C13 equatorial; C17 on C16 axial; N22 on C23 equatorial | 0.28 |
| 4 | C1-N2-C3-C4 161°; C1-N2-C13-N14 49°; N2 on C13 equatorial; C17 on C16 axial; N22 on C23 equatorial | 1.60 |
| 5 | C1-N2-C3-C4 158°; C1-N2-C13-N14 46°; N2 on C13 equatorial; C17 on C16 axial; N22 on C23 equatorial | 1.65 |

CN(c1cnc2ccccc2n1)[C@@H]1NC[C@H]2CCCCCN[C@H]2O1

| conformer | shape | energy above the lowest (kcal/mol) |
| --- | --- | --- |
| 1 | C1-N2-C3-C4 -23°; C1-N2-C13-N14 52°; N2 on C13 equatorial; C17 on C16 equatorial; N22 on C23 axial | 0.00 |
| 2 | C1-N2-C3-C4 -20°; C1-N2-C13-N14 57°; N2 on C13 equatorial; C17 on C16 equatorial; N22 on C23 axial | 0.18 |
| 3 | C1-N2-C3-C4 24°; C1-N2-C13-N14 71°; N2 on C13 equatorial; C17 on C16 equatorial; N22 on C23 axial | 1.04 |
| 4 | C1-N2-C3-C4 -167°; C1-N2-C13-N14 80°; N2 on C13 equatorial; C17 on C16 equatorial; N22 on C23 axial | 1.17 |
| 5 | C1-N2-C3-C4 6°; C1-N2-C13-N14 64°; N2 on C13 equatorial; C17 on C16 equatorial; N22 on C23 axial | 1.80 |